## Computed tautomers (isolated molecules, 298.15 K, ±1.2 to 3 kJ/mol)

tautomer A	tautomer B	ΔH (A to B) (kJ/mol)	ΔG (A to B) (kJ/mol)
O=P(O)(O)CC=C(O)O	O=C(O)CCP(=O)(O)O	-82	-80
CC(O)=Nc1ccccc1	acetamidobenzene, CC(=O)Nc1ccccc1	-44	-46
C=C(O)Nc1ccccc1	acetamidobenzene, CC(=O)Nc1ccccc1	-101	-103
CC(C)COC(O)=NCC(C)(C)C	CC(C)COC(=O)NCC(C)(C)C	-81	-81
CC(=O)OC1=CCC(=O)C=C1	CC(=O)Oc1ccc(O)cc1	-76	-73
C=C(O)Oc1ccc(O)cc1	CC(=O)Oc1ccc(O)cc1	-101	-103
C=C(O)OC1=CCC(=O)C=C1	CC(=O)Oc1ccc(O)cc1	-174	-174
CC=C1N=CC(OC)=CN1	CCc1ncc(OC)cn1	-109	-106
CSc1nc(C(=N)O)cc(N(C)C)n1	CSc1nc(C(N)=O)cc(N(C)C)n1	-49	-50
OC1=CC(C2CC2)CCN1O	O=C1CC(C2CC2)CCN1O	-96	-97
COCC(=O)N1CCCC1(N=C(C)O)S(C)(=O)=O	COCC(=O)N1CCCC1(NC(C)=O)S(C)(=O)=O	-49	-50
C=C(O)NC1(S(C)(=O)=O)CCCN1C(=O)COC	COCC(=O)N1CCCC1(NC(C)=O)S(C)(=O)=O	-99	-103
C=C(O)NC1(S(C)(=O)=O)CCCN1C(O)=COC	COCC(=O)N1CCCC1(NC(C)=O)S(C)(=O)=O	-192	-193
COC=C(O)N1CCCC1(N=C(C)O)S(C)(=O)=O	COCC(=O)N1CCCC1(NC(C)=O)S(C)(=O)=O	-131	-134
CC(O)=NC1C=C(O)N(F)CC1	CC(=O)NC1CCN(F)C(=O)C1	-116	-116
C=C(O)NC1C=C(O)N(F)CC1	CC(=O)NC1CCN(F)C(=O)C1	-168	-170
CC(O)=NC1CCN(F)C(=O)C1	CC(=O)NC1CCN(F)C(=O)C1	-53	-53
CC(=O)NC1C=C(O)N(F)CC1	CC(=O)NC1CCN(F)C(=O)C1	-61	-60
[O-][N+](O)=CCCl	O=[N+]([O-])CCCl	-50	-48
C=CCN(C)C(O)=CNC(=C)O	C=CCN(C)C(=O)CNC(C)=O	-209	-215
C=CCN(C)C(=O)CN=C(C)O	C=CCN(C)C(=O)CNC(C)=O	-48	-57
C=CCN(C)C(O)=CNC(C)=O	C=CCN(C)C(=O)CNC(C)=O	-85	-94
C=CCN(C)C(=O)CNC(=C)O	C=CCN(C)C(=O)CNC(C)=O	-110	-114
COC(C)(N=C(C)O)OC	COC(C)(NC(C)=O)OC	-35	-39
C=C(O)NC(C)(OC)OC	COC(C)(NC(C)=O)OC	-101	-107